# Proton affinities, computed (gas phase, 298.15 K, ±0.4 kcal/mol)

## NC(=S)N[N+](=O)[O-]

| ion formed | atom | proton affinity (kcal/mol) |
| --- | --- | --- |
| NC(=[SH+])N[N+](=O)[O-] | S | 197.8 |

## NC(=S)N[SiH3]

| ion formed | atom | proton affinity (kcal/mol) |
| --- | --- | --- |
| NC(=[SH+])N[SiH3] | S | 212.9 |

## NC(N)=S

| ion formed | atom | proton affinity (kcal/mol) |
| --- | --- | --- |
| NC(N)=[SH+] | S | 214.0 |

## NCNC(=S)NC(=O)O

| ion formed | atom | proton affinity (kcal/mol) |
| --- | --- | --- |
| [NH3+]CNC(=S)NC(=O)O | N | 219.6 |
| NCNC(=[SH+])NC(=O)O | S | 211.7 |
| NCNC(=S)NC(O)=[OH+] | O | 208.6 |

## NNC(N)=S

| ion formed | atom | proton affinity (kcal/mol) |
| --- | --- | --- |
| NNC(N)=[SH+] | S | 217.8 |
| NC(=S)N[NH3+] | N | 206.9 |

## O=CNC(=S)NC=O

| ion formed | atom | proton affinity (kcal/mol) |
| --- | --- | --- |
| O=CNC(=[SH+])NC=O | S | 202.0 |
| O=CNC(=S)NC=[OH+] | O | 201.6 |